Computed positions (nm) and forces (kJ/mol/nm, ±9), one bond to hydrogen stretched or pressed. Atoms in the order of the SMILES, hydrogens last

molecule,bond,relaxed length (nm),length (nm),"force on H, away from its neighbour (kJ/mol/nm)",energy above the relaxed shape (kJ/mol)
CC(=O)N[C@H]1C[C@H]1O,C1–H10,0.1087,0.1305,-3890,51.6
CSC[C@H](Br)CO,C1–H10,0.1087,0.0956,6266,36.0
N#CC/C=C\C=C/OC(F)(F)F,C7–H18,0.1079,0.1402,-4714,102.8
C#C[C@H]1COC(=O)[C@H]1OC(C)=O,C11–H18,0.1083,0.0997,3729,14.9
CC(=O)CCO[SiH3],C5–H13,0.1094,0.1311,-3668,49.3
CS(=O)(=O)/C=C/C=C/C=C/c1ccc(Cl)cc1,C10–H26,0.1085,0.0954,6370,36.7
C=CO[C@H](/C=C/CC(C)=O)P(C)C,C13–H29,0.1089,0.1198,-2571,15.5
OCC/C=C(/O)CCO,O9–H21,0.0965,0.1062,-3266,17.8

CC(=O)N[C@H]1C[C@H]1O

atom,x (nm),y (nm),z (nm),Fx (kJ/mol/nm),Fy (kJ/mol/nm),Fz (kJ/mol/nm)
C1,0.0252,0.2287,-0.1399,-2476,1502,-1642
C2,-0.0338,0.1217,-0.0519,-198,103,-77
O3,-0.1157,0.1484,0.0349,28,-19,24
N4,0.0113,-0.0043,-0.0742,11,3,-9
C5,-0.0403,-0.1196,-0.0075,22,20,15
C6,0.0575,-0.2100,0.0638,-8,-2,-5
C7,-0.0362,-0.1249,0.1427,9,7,13
O8,0.0188,-0.0189,0.2129,-15,2,-17
H9,0.0975,0.1906,-0.2118,-131,65,-93
H10,-0.0720,0.2879,-0.2037,2898,-1766,1901
H11,0.0733,0.3028,-0.0764,-152,99,-88
H12,0.0783,-0.0179,-0.1477,10,-5,-20
H13,-0.1257,-0.1657,-0.0552,-14,-1,-12
H14,0.1603,-0.1770,0.0643,7,1,0
H15,0.0415,-0.3166,0.0590,0,4,4
H16,-0.1208,-0.1734,0.1899,-3,-1,-4
H17,-0.0354,0.0580,0.1903,8,-11,9

CSC[C@H](Br)CO

atom,x (nm),y (nm),z (nm),Fx (kJ/mol/nm),Fy (kJ/mol/nm),Fz (kJ/mol/nm)
C1,-0.0111,-0.1847,-0.1334,3086,3270,3956
S2,-0.0073,-0.0172,-0.2002,40,50,52
C3,0.0873,0.0680,-0.0715,2,11,-15
C4,-0.0022,0.1368,0.0299,-8,-18,17
Br5,0.1136,0.2340,0.1563,-2,-3,-7
C6,-0.0917,0.0445,0.1102,18,-7,-13
O7,-0.0203,-0.0583,0.1754,-5,-9,-4
H8,-0.0596,-0.1887,-0.0364,64,55,61
H9,0.0899,-0.2241,-0.1251,39,59,62
H10,-0.0603,-0.2375,-0.1961,-3226,-3445,-4121
H11,0.1524,-0.0040,-0.0222,-4,-6,-6
H12,0.1497,0.1419,-0.1213,1,10,7
H13,-0.0623,0.2142,-0.0173,1,11,-13
H14,-0.1505,0.1033,0.1808,-12,9,2
H15,-0.1601,-0.0043,0.0408,-1,3,9
H16,0.0390,-0.0167,0.2386,6,10,11

N#CC/C=C\C=C/OC(F)(F)F

atom,x (nm),y (nm),z (nm),Fx (kJ/mol/nm),Fy (kJ/mol/nm),Fz (kJ/mol/nm)
N1,0.3329,0.1844,-0.3079,33,11,-7
C2,0.2274,0.1426,-0.2862,-30,-7,9
C3,0.0931,0.0913,-0.2576,-8,-16,-20
C4,0.0368,0.1517,-0.1320,0,38,-1
C5,-0.0047,0.0840,-0.0241,-24,11,71
C6,-0.0005,-0.0600,-0.0067,42,-256,-49
C7,-0.0466,-0.1230,0.1015,78,-4100,646
O8,-0.1027,-0.0505,0.2050,89,-289,-121
C9,-0.1495,-0.1233,0.3086,-55,-151,70
F10,-0.0538,-0.1962,0.3659,-25,48,24
F11,-0.1986,-0.0398,0.3977,18,14,-25
F12,-0.2456,-0.2077,0.2711,16,57,30
H13,0.0295,0.1161,-0.3427,3,1,2
H14,0.0983,-0.0171,-0.2520,6,1,2
H15,0.0295,0.2598,-0.1314,1,-35,4
H16,-0.0448,0.1410,0.0587,-2,1,-9
H17,0.0422,-0.1233,-0.0829,4,1,-13
H18,-0.0420,-0.2620,0.1192,-147,4672,-611

C#C[C@H]1COC(=O)[C@H]1OC(C)=O

atom,x (nm),y (nm),z (nm),Fx (kJ/mol/nm),Fy (kJ/mol/nm),Fz (kJ/mol/nm)
C1,-0.0314,-0.1593,-0.2216,12,37,17
C2,0.0089,-0.0589,-0.1686,7,0,10
C3,0.0566,0.0634,-0.1048,28,-14,-30
C4,0.0093,0.1893,-0.1787,-16,2,-11
O5,-0.1218,0.2181,-0.1274,7,0,-7
C6,-0.1393,0.1594,-0.0067,-42,13,6
O7,-0.2398,0.1676,0.0566,15,-2,-3
C8,-0.0106,0.0872,0.0307,9,-30,28
O9,-0.0425,-0.0274,0.1059,-3,30,-11
C10,0.0637,-0.0875,0.1645,-33,26,-49
C11,0.0203,-0.2089,0.2402,-2806,1489,-1592
O12,0.1761,-0.0459,0.1541,-43,-32,24
H13,-0.0669,-0.2475,-0.2687,-10,-25,-12
H14,0.1650,0.0607,-0.0954,-19,-2,2
H15,0.0005,0.1750,-0.2859,-1,-1,0
H16,0.0745,0.2739,-0.1575,8,5,6
H17,0.0516,0.1549,0.0897,5,5,2
H18,0.0992,-0.2499,0.2853,2947,-1537,1690
H19,-0.0248,-0.2798,0.1711,-42,24,-25
H20,-0.0555,-0.1812,0.3132,-24,12,-45

CC(=O)CCO[SiH3]

atom,x (nm),y (nm),z (nm),Fx (kJ/mol/nm),Fy (kJ/mol/nm),Fz (kJ/mol/nm)
C1,0.1788,0.1703,-0.0149,-6,-12,1
C2,0.1129,0.0878,0.0918,82,-21,26
O3,0.1754,0.0165,0.1672,-23,56,-31
C4,-0.0387,0.0935,0.1005,85,-206,113
C5,-0.0964,-0.0411,0.0622,1287,-2250,1606
O6,-0.0629,-0.0666,-0.0737,-11,69,340
Si7,-0.1024,-0.2086,-0.1455,-22,-105,8
H8,0.2866,0.1584,-0.0109,-1,0,2
H9,0.1406,0.1381,-0.1119,-3,4,1
H10,0.1519,0.2752,-0.0028,1,6,1
H11,-0.0795,0.1707,0.0353,-13,-27,-27
H12,-0.0657,0.1159,0.2038,-8,-4,0
H13,-0.0452,-0.1338,0.1395,-1461,2612,-2122
H14,-0.2050,-0.0408,0.0745,86,-164,93
H15,-0.0430,-0.3224,-0.0724,9,24,-3
H16,-0.0497,-0.2014,-0.2824,-2,10,-4
H17,-0.2490,-0.2267,-0.1474,0,8,-3

CS(=O)(=O)/C=C/C=C/C=C/c1ccc(Cl)cc1

atom,x (nm),y (nm),z (nm),Fx (kJ/mol/nm),Fy (kJ/mol/nm),Fz (kJ/mol/nm)
C1,-0.3678,0.4472,0.2783,25,-18,-9
S2,-0.2408,0.3542,0.3586,-26,-24,-34
O3,-0.3011,0.2367,0.4145,5,13,-4
O4,-0.1672,0.4448,0.4417,15,22,26
C5,-0.1360,0.3057,0.2272,0,-20,1
C6,-0.1270,0.1767,0.1919,-4,31,4
C7,-0.0382,0.1273,0.0895,-7,-43,-2
C8,-0.0318,-0.0035,0.0565,3,-10,-3
C9,0.0561,-0.0563,-0.0447,120,85,-101
C10,0.0610,-0.1873,-0.0757,3707,3810,-3031
C11,0.1469,-0.2501,-0.1756,94,119,-72
C12,0.2396,-0.1786,-0.2527,-1,14,-1
C13,0.3195,-0.2423,-0.3461,-10,1,17
C14,0.3077,-0.3798,-0.3636,1,-12,-5
Cl15,0.4079,-0.4598,-0.4796,-4,4,-2
C16,0.2169,-0.4535,-0.2891,-9,-23,7
C17,0.1374,-0.3881,-0.1958,-22,-3,28
H18,-0.3227,0.5303,0.2248,-4,-2,2
H19,-0.4323,0.4841,0.3576,-16,8,15
H20,-0.4228,0.3817,0.2113,3,5,0
H21,-0.0767,0.3848,0.1832,1,2,0
H22,-0.1894,0.1052,0.2443,-4,-7,3
H23,0.0254,0.1987,0.0384,4,7,-3
H24,-0.0958,-0.0740,0.1087,-6,6,9
H25,0.1199,0.0149,-0.0958,-18,12,18
H26,0.0031,-0.2466,-0.0284,-3862,-3961,3158
H27,0.2500,-0.0717,-0.2398,-2,-29,-3
H28,0.3909,-0.1867,-0.4050,12,8,-10
H29,0.2089,-0.5602,-0.3040,1,11,3
H30,0.0665,-0.4453,-0.1373,7,-7,-11

C=CO[C@H](/C=C/CC(C)=O)P(C)C

atom,x (nm),y (nm),z (nm),Fx (kJ/mol/nm),Fy (kJ/mol/nm),Fz (kJ/mol/nm)
C1,-0.1015,-0.2547,-0.1275,-11,-3,1
C2,-0.0392,-0.1390,-0.1482,-17,-9,-5
O3,-0.0940,-0.0200,-0.1111,-4,-5,-1
C4,-0.0046,0.0908,-0.1166,23,3,0
C5,0.0937,0.0900,-0.0037,10,18,1
C6,0.0850,0.0100,0.1026,6,-5,1
C7,0.1854,0.0096,0.2138,1,3,21
C8,0.2700,-0.1168,0.2155,-41,-25,-11
C9,0.1967,-0.2484,0.2110,22,5,-10
O10,0.3907,-0.1108,0.2202,40,4,5
P11,-0.0989,0.2513,-0.1179,44,16,44
C12,-0.2134,0.2153,-0.2566,-14,4,-1
C13,-0.2109,0.2214,0.0240,1234,29,1958
H14,-0.1974,-0.2587,-0.0781,10,-1,-3
H15,-0.0562,-0.3461,-0.1624,-3,10,3
H16,0.0573,-0.1326,-0.1972,19,3,-3
H17,0.0499,0.0882,-0.2119,-10,0,7
H18,0.1745,0.1621,-0.0112,-7,-7,-5
H19,0.0032,-0.0608,0.1082,-7,-5,1
H20,0.2531,0.0945,0.2068,0,2,-2
H21,0.1335,0.0147,0.3102,4,2,-7
H22,0.1487,-0.2601,0.1137,2,-3,-4
H23,0.1176,-0.2508,0.2860,-12,1,16
H24,0.2666,-0.3298,0.2274,-9,11,-1
H25,-0.2647,0.1202,-0.2431,-2,0,-3
H26,-0.1577,0.2134,-0.3503,-4,-2,18
H27,-0.2868,0.2956,-0.2632,6,-13,1
H28,-0.2635,0.1265,0.0147,42,-22,79
H29,-0.1478,0.2221,0.1258,-1361,-18,-2181
H30,-0.2832,0.3027,0.0286,44,10,80

OCC/C=C(/O)CCO

atom,x (nm),y (nm),z (nm),Fx (kJ/mol/nm),Fy (kJ/mol/nm),Fz (kJ/mol/nm)
O1,-0.1544,0.0913,-0.1612,6,-13,-18
C2,-0.0489,0.1859,-0.1544,45,5,-30
C3,0.0475,0.1599,-0.0391,11,10,4
C4,0.1197,0.0296,-0.0528,8,1,-52
C5,0.1146,-0.0744,0.0311,-7,-33,32
O6,0.1823,-0.1914,0.0074,-4,6,-4
C7,0.0348,-0.0863,0.1568,3,-7,49
C8,-0.0926,-0.1672,0.1337,48,22,-132
O9,-0.1827,-0.1004,0.0475,1411,530,-2807
H10,-0.2099,0.1027,-0.0837,-17,-13,26
H11,-0.0888,0.2874,-0.1471,-12,-4,8
H12,0.0039,0.1779,-0.2494,-9,1,8
H13,0.1196,0.2422,-0.0376,-8,3,0
H14,-0.0076,0.1645,0.0548,-6,-3,9
H15,0.1817,0.0192,-0.1416,-7,3,13
H16,0.2266,-0.1850,-0.0776,4,3,-2
H17,0.0963,-0.1370,0.2314,6,9,-8
H18,0.0082,0.0117,0.1955,4,-5,-13
H19,-0.1451,-0.1806,0.2280,-24,13,24
H20,-0.0668,-0.2659,0.0946,3,-5,13
H21,-0.1337,-0.0825,-0.0450,-1454,-523,2878